Bond dissociation enthalpies of OC(c1ccccc1)C1CNCOC1, calculated (isolated molecules, 298.15 K, some bonds left out, from a machine-learned potential, ±0.6 kcal/mol)

bond: radicals formed, bond dissociation enthalpy (kcal/mol)
- C-H: OC(c1cc[c]cc1)C1CNCOC1 + hydrogen atom ([H]), 112.9
- C-H: OC(c1[c]cccc1)C1CNCOC1 + hydrogen atom ([H]), 112.8
- C-H: OC(c1c[c]ccc1)C1CNCOC1 + hydrogen atom ([H]), 112.7
- O-H: [O]C(c1ccccc1)C1CNCOC1 + hydrogen atom ([H]), 106.4
- C-C: O[CH]C1CNCOC1 + phenyl radical ([c]1ccccc1), 99.8
- C-H: OC([C]1CNCOC1)c1ccccc1 + hydrogen atom ([H]), 99.6
- N-H: OC(c1ccccc1)C1C[N]COC1 + hydrogen atom ([H]), 98.7
- C-H: OC(c1ccccc1)C1CN[CH]OC1 + hydrogen atom ([H]), 96.9
- C-H: OC(c1ccccc1)C1[CH]OCNC1 + hydrogen atom ([H]), 95.7
- C-H: O[C](c1ccccc1)C1CNCOC1 + hydrogen atom ([H]), 84.5
- C-O: hydroxyl radical ([OH]) + [CH](c1ccccc1)C1CNCOC1, 83.7
- C-C: O[CH]c1ccccc1 + [CH]1CNCOC1, 76.7